## Calculated tautomers (isolated molecules, 298.15 K, ±0.02 eV)

{"tautomer_a": "CC(C)c1cccc(C(=O)NCCl)c1", "tautomer_b": "CC(C)c1cccc(C(O)=NCCl)c1", "delta_h_a_to_b_ev": 0.522, "delta_g_a_to_b_ev": 0.530, "b_at_equilibrium": "<1"}
{"tautomer_a": "CSc1ccc2cccc(OC(C)=O)c2c1", "tautomer_b": "C=C(O)Oc1cccc2ccc(SC)cc12", "delta_h_a_to_b_ev": 1.084, "delta_g_a_to_b_ev": 1.102, "b_at_equilibrium": "<1"}
{"tautomer_a": "CC(=O)C1CCCC(N(C)C)C1", "tautomer_b": "C=C(O)C1CCCC(N(C)C)C1", "delta_h_a_to_b_ev": 0.502, "delta_g_a_to_b_ev": 0.532, "b_at_equilibrium": "<1"}
{"tautomer_a": "CC(=O)C1CCCC(N(C)C)C1", "tautomer_b": "CC(O)=C1CCCC(N(C)C)C1", "delta_h_a_to_b_ev": 0.506, "delta_g_a_to_b_ev": 0.499, "b_at_equilibrium": "<1"}
{"tautomer_a": "CCC(=O)c1cccc(CO)c1", "tautomer_b": "CC=C(O)c1cccc(CO)c1", "delta_h_a_to_b_ev": 0.486, "delta_g_a_to_b_ev": 0.463, "b_at_equilibrium": "<1"}
{"tautomer_a": "C#CC=CC(C=O)c1ccc(N)cc1", "tautomer_b": "C#CC=CC(=CO)c1ccc(N)cc1", "delta_h_a_to_b_ev": 0.117, "delta_g_a_to_b_ev": 0.118, "b_at_equilibrium": 1}
{"tautomer_a": "CC1CCC(=O)C(Br)C1", "tautomer_b": "CC1CC=C(O)C(Br)C1", "delta_h_a_to_b_ev": 0.352, "delta_g_a_to_b_ev": 0.349, "b_at_equilibrium": "<1"}
{"tautomer_a": "CC1CCC(=O)C(Br)C1", "tautomer_b": "CC1CCC(O)=C(Br)C1", "delta_h_a_to_b_ev": 0.263, "delta_g_a_to_b_ev": 0.263, "b_at_equilibrium": "<1"}
{"tautomer_a": "Nc1nc([N+](=O)[O-])cs1", "tautomer_b": "N=c1[nH]c([N+](=O)[O-])cs1", "delta_h_a_to_b_ev": 0.494, "delta_g_a_to_b_ev": 0.492, "b_at_equilibrium": "<1"}
{"tautomer_a": "CC(=O)OC(=O)CC(F)F", "tautomer_b": "C=C(O)OC(O)=CC(F)F", "delta_h_a_to_b_ev": 1.825, "delta_g_a_to_b_ev": 1.845, "b_at_equilibrium": "<1"}
{"tautomer_a": "CC(=O)OC(=O)CC(F)F", "tautomer_b": "C=C(O)OC(=O)CC(F)F", "delta_h_a_to_b_ev": 0.781, "delta_g_a_to_b_ev": 0.824, "b_at_equilibrium": "<1"}
{"tautomer_a": "CC(=O)OC(=O)CC(F)F", "tautomer_b": "CC(=O)OC(O)=CC(F)F", "delta_h_a_to_b_ev": 0.694, "delta_g_a_to_b_ev": 0.698, "b_at_equilibrium": "<1"}